## Calculated bond dissociation enthalpy by substituent (isolated molecules, 298.15 K, from a machine-learned potential, ±3 kJ/mol)

{"substituent": "fluoro", "molecule": "CS(=O)(=O)CCc1cccc(F)c1", "product": "CS(=O)(=O)CCc1c[c]cc(F)c1 + [H]", "bond_dissociation_enthalpy_kj_per_mol": 473.6}
{"substituent": "amino", "molecule": "CS(=O)(=O)CCc1cccc(N)c1", "product": "CS(=O)(=O)CCc1c[c]cc(N)c1 + [H]", "bond_dissociation_enthalpy_kj_per_mol": 470.8}
{"substituent": "acetyl", "molecule": "CC(=O)c1cccc(CCS(C)(=O)=O)c1", "product": "CC(=O)c1c[c]cc(CCS(C)(=O)=O)c1 + [H]", "bond_dissociation_enthalpy_kj_per_mol": 471.8}
{"substituent": "carboxy", "molecule": "CS(=O)(=O)CCc1cccc(C(=O)O)c1", "product": "CS(=O)(=O)CCc1c[c]cc(C(=O)O)c1 + [H]", "bond_dissociation_enthalpy_kj_per_mol": 473.8}
{"substituent": "hydroxymethyl", "molecule": "CS(=O)(=O)CCc1cccc(CO)c1", "product": "CS(=O)(=O)CCc1c[c]cc(CO)c1 + [H]", "bond_dissociation_enthalpy_kj_per_mol": 471.3}

{"substituent": "carbamoyl", "molecule": "CC(C)c1ccc2ccc(C(N)=O)cc2n1", "product": "CC(C)c1c[c]c2ccc(C(N)=O)cc2n1 + [H]", "bond_dissociation_enthalpy_kj_per_mol": 470.3}
{"substituent": "formyl", "molecule": "CC(C)c1ccc2ccc(C=O)cc2n1", "product": "CC(C)c1c[c]c2ccc(C=O)cc2n1 + [H]", "bond_dissociation_enthalpy_kj_per_mol": 470.4}
{"substituent": "methoxycarbonyl", "molecule": "COC(=O)c1ccc2ccc(C(C)C)nc2c1", "product": "COC(=O)c1ccc2[c]cc(C(C)C)nc2c1 + [H]", "bond_dissociation_enthalpy_kj_per_mol": 470.0}
{"substituent": "isopropyl", "molecule": "CC(C)c1ccc2ccc(C(C)C)nc2c1", "product": "CC(C)c1ccc2[c]cc(C(C)C)nc2c1 + [H]", "bond_dissociation_enthalpy_kj_per_mol": 468.8}
{"substituent": "acetamido", "molecule": "CC(=O)Nc1ccc2ccc(C(C)C)nc2c1", "product": "CC(=O)Nc1ccc2[c]cc(C(C)C)nc2c1 + [H]", "bond_dissociation_enthalpy_kj_per_mol": 469.5}

{"substituent": "nitro", "molecule": "CC(=O)OC(NC(=O)c1ccccc1)[N+](=O)[O-]", "product": "CC(=O)OC(NC(=O)c1c[c]ccc1)[N+](=O)[O-] + [H]", "bond_dissociation_enthalpy_kj_per_mol": 473.6}
{"substituent": "formyl", "molecule": "CC(=O)OC(C=O)NC(=O)c1ccccc1", "product": "CC(=O)OC(C=O)NC(=O)c1c[c]ccc1 + [H]", "bond_dissociation_enthalpy_kj_per_mol": 472.8}
{"substituent": "dimethylamino", "molecule": "CC(=O)OC(NC(=O)c1ccccc1)N(C)C", "product": "CC(=O)OC(NC(=O)c1c[c]ccc1)N(C)C + [H]", "bond_dissociation_enthalpy_kj_per_mol": 472.2}
{"substituent": "tert-butyl", "molecule": "CC(=O)OC(NC(=O)c1ccccc1)C(C)(C)C", "product": "CC(=O)OC(NC(=O)c1c[c]ccc1)C(C)(C)C + [H]", "bond_dissociation_enthalpy_kj_per_mol": 472.1}
{"substituent": "isopropyl", "molecule": "CC(=O)OC(NC(=O)c1ccccc1)C(C)C", "product": "CC(=O)OC(NC(=O)c1c[c]ccc1)C(C)C + [H]", "bond_dissociation_enthalpy_kj_per_mol": 472.4}